A distorted molecule, calculated positions (Å), displacements from the relaxed shape (Å), forces (kJ/mol/Å, ±0.9) and work on the way back, half of force times distance (kJ/mol). Atoms in the order of the SMILES, hydrogens last

# COCC[C@@H](C=O)COC

atom x y z dx dy dz Fx Fy Fz work
C1 -1.054 -2.605 1.216 0.128 0.235 -0.068 -658.1 -2214.2 -150.5 297.2
O2 -0.823 -1.541 1.490 -0.009 -0.049 0.037 591.4 1915.6 269.3 44.6
C3 0.627 -1.117 1.028 0.128 0.135 0.039 -350.0 -892.5 -86.3 84.3
C4 0.896 0.182 1.277 0.048 -0.017 0.056 -616.4 271.5 -472.6 30.3
C5 -0.180 1.234 0.620 -0.013 0.074 0.003 75.1 -486.3 60.2 18.4
C6 0.296 2.573 0.813 0.042 -0.025 0.012 -392.8 159.3 -161.5 11.2
O7 1.126 3.038 1.483 -0.055 0.075 0.005 326.0 52.5 198.8 6.5
C8 -0.476 0.870 -0.821 -0.011 -0.041 0.028 -28.6 108.3 21.5 1.8
O9 0.707 0.926 -1.554 -0.038 -0.065 0.014 88.5 -18.2 288.6 -0.9
C10 0.572 0.672 -2.836 0.029 -0.113 0.111 170.0 504.6 -536.7 55.8
H11 -2.079 -2.932 1.665 0.119 0.019 0.017 46.8 67.0 -101.9 -2.6
H12 -0.596 -3.508 1.868 -0.074 -0.004 0.017 75.0 119.4 -62.3 3.5
H13 -1.079 -3.210 0.225 0.064 -0.080 -0.003 38.7 192.6 10.5 6.5
H14 1.147 -1.963 1.650 -0.060 -0.065 0.128 -3.1 171.3 -123.9 13.4
H15 0.511 -1.490 -0.074 -0.056 0.015 0.003 91.3 94.9 169.4 1.6
H16 1.685 0.360 0.790 -0.145 -0.037 -0.002 638.0 185.0 -302.2 49.4
H17 0.891 0.429 2.169 -0.031 0.035 -0.122 65.3 198.9 818.7 47.5
H18 -1.143 1.112 1.167 -0.019 0.057 0.025 56.6 28.9 -17.9 -0.1
H19 -0.472 3.253 0.391 -0.098 -0.084 0.127 11.1 46.7 -57.4 6.2
H20 -1.047 -0.017 -1.000 -0.118 0.054 -0.017 21.5 -133.6 50.0 5.3
H21 -1.200 1.564 -1.199 -0.026 -0.100 0.022 -27.7 125.0 -49.3 6.4
H22 -0.130 1.438 -3.376 -0.019 -0.116 -0.006 99.1 -12.9 92.5 0.5
H23 0.065 -0.099 -3.215 -0.029 0.098 -0.079 -137.7 -425.8 -27.9 17.8
H24 1.571 0.827 -3.464 0.057 -0.007 -0.034 -179.7 -58.0 170.8 7.8

Sum of the work: 712.4 kJ/mol. Energy above the relaxed shape: 641.3 kJ/mol